Electron affinities of radicals, computed (isolated molecules, 298.15 K, ±0.02 eV)

| radical | anion | electron affinity (eV) |
| --- | --- | --- |
| CC(=O)ON1CCC(C=O)[CH]C1=O | CC(=O)ON1CCC(C=O)[CH-]C1=O | 2.148 |
| CC(=O)ON1CC[C](C=O)CC1=O | CC(=O)ON1CC[C-](C=O)CC1=O | 2.210 |
| [CH2]C(=O)ON1CCC(C=O)CC1=O | [CH2-]C(=O)ON1CCC(C=O)CC1=O | 2.316 |
| [O]CCCCCc1ccc(C(F)(F)F)cc1 | [O-]CCCCCc1ccc(C(F)(F)F)cc1 | 2.403 |
| CN(C)c1ccc2ccc([O])cc2n1 | CN(C)c1ccc2ccc([O-])cc2n1 | 2.484 |
| N#Cc1cccnc1B([O])O | N#Cc1cccnc1B([O-])O | 3.620 |